**Calculated vibrations (gas phase, harmonic)**

N#CC/C=C\[C@H](O)B(O)O, C5H8BNO3

Frequencies (harmonic, cm-1): 46, 72, 109, 125, 174, 213, 255, 311, 335, 354, 396, 476, 495, 542, 572, 630, 676, 694, 726, 840, 904, 948, 976, 995, 1024, 1053, 1069, 1093, 1198, 1233, 1256, 1322, 1335, 1358, 1409, 1422, 1463, 1474, 1695, 2293, 3022, 3060, 3121, 3163, 3194, 3756, 3816, 3858
Zero-point energy: 3.754 eV
Entropy at 298.15 K (vibrations below 60 cm^-1 counted as 60): 423.6 J/(mol K)
Rotational constants (GHz): 1.846, 1.011, 0.739

N#CC/C=C/[C@H](O)C=O, C6H7NO2

Frequencies (harmonic, cm-1): 49, 73, 110, 183, 200, 218, 311, 346, 358, 397, 456, 584, 682, 749, 778, 853, 878, 966, 990, 1006, 1026, 1062, 1193, 1241, 1259, 1277, 1335, 1349, 1366, 1395, 1432, 1473, 1729, 1776, 2302, 2968, 2989, 3054, 3090, 3156, 3196, 3715
Zero-point energy: 3.321 eV
Entropy at 298.15 K (vibrations below 60 cm^-1 counted as 60): 401.3 J/(mol K)
Rotational constants (GHz): 3.539, 0.764, 0.681

N#CC/C=C/[C@H](O)F, C5H6FNO

Frequencies (harmonic, cm-1): 48, 103, 132, 199, 211, 332, 354, 359, 445, 528, 619, 694, 819, 875, 966, 991, 1006, 1021, 1060, 1200, 1229, 1244, 1315, 1338, 1366, 1386, 1472, 1486, 1740, 2303, 3049, 3054, 3091, 3184, 3197, 3851
Zero-point energy: 2.868 eV
Entropy at 298.15 K (vibrations below 60 cm^-1 counted as 60): 379.3 J/(mol K)
Rotational constants (GHz): 4.489, 0.983, 0.838

N#CC/C=C\[C@H](O)F, C5H6FNO

Frequencies (harmonic, cm-1): 73, 79, 134, 198, 297, 347, 354, 379, 470, 544, 610, 673, 773, 895, 940, 962, 990, 1032, 1062, 1168, 1245, 1251, 1271, 1355, 1374, 1417, 1466, 1485, 1714, 2299, 3064, 3074, 3120, 3184, 3207, 3832
Zero-point energy: 2.872 eV
Entropy at 298.15 K (vibrations below 60 cm^-1 counted as 60): 374.5 J/(mol K)
Rotational constants (GHz): 3.292, 1.501, 1.218

N#CC/C=C\[C@H](O)OC(F)(F)F, C6H6F3NO2

Frequencies (harmonic, cm-1): 15, 37, 49, 94, 134, 166, 195, 275, 352, 353, 380, 423, 449, 476, 518, 541, 618, 638, 665, 693, 747, 893, 926, 950, 988, 1002, 1010, 1102, 1144, 1173, 1225, 1259, 1267, 1293, 1326, 1328, 1407, 1415, 1472, 1490, 1728, 2301, 3058, 3060, 3127, 3183, 3208, 3840
Zero-point energy: 3.347 eV
Entropy at 298.15 K (vibrations below 60 cm^-1 counted as 60): 454.1 J/(mol K)
Rotational constants (GHz): 1.477, 0.519, 0.437

N#CC/C=C/[C@H](O)c1ccco1, C9H9NO2

Frequencies (harmonic, cm-1): 35, 47, 59, 115, 144, 199, 220, 248, 302, 334, 359, 368, 448, 590, 608, 643, 720, 748, 755, 823, 850, 870, 886, 899, 947, 971, 974, 1006, 1031, 1055, 1102, 1144, 1171, 1218, 1237, 1242, 1256, 1299, 1337, 1356, 1365, 1406, 1445, 1474, 1547, 1642, 1738, 2302, 2988, 3053, 3089, 3168, 3198, 3259, 3270, 3293, 3836
Zero-point energy: 4.444 eV
Entropy at 298.15 K (vibrations below 60 cm^-1 counted as 60): 448.1 J/(mol K)
Rotational constants (GHz): 1.846, 0.484, 0.406